Distorted molecules: calculated positions (Å), displacements from the relaxed shape (Å), forces (kcal/mol/Å, ±0.2) and work on the way back, half of force times distance (kcal/mol); atoms in the order of the SMILES, hydrogens last

# C=C(CO/C=C\C=O)c1ccc([N+](=O)[O-])cc1

atom  x (Å)   y (Å)   z (Å)   dx (Å)  dy (Å)  dz (Å)  Fx (kcal/mol/Å)  Fy (kcal/mol/Å)  Fz (kcal/mol/Å)  work (kcal/mol)
C1    -0.870  -2.211  2.030   -0.059  -0.057  0.017   122.5            38.8             -130.0           5.8
C2    -0.927  -1.044  1.190   0.050   0.140   0.084   25.2             -110.4           -0.9             7.1
C3    -2.130  -0.192  1.331   -0.043  -0.007  0.048   104.3            62.6             -14.0            2.8
O4    -1.704  1.243   1.025   -0.056  0.083   -0.076  -22.0            -53.6            6.0              1.8
C5    -0.837  1.550   1.950   -0.049  -0.053  -0.092  85.1             149.2            25.4             7.2
C6    -0.133  2.870   1.916   0.001   0.103   -0.013  -14.4            -92.8            55.1             5.1
C7    -0.300  3.695   0.757   -0.047  0.053   -0.007  34.8             39.1             -31.7            -0.3
O8    0.303   4.766   0.585   -0.023  0.060   -0.088  -15.2            -19.3            13.9             1.0
C9    -0.028  -1.014  -0.123  0.100   0.053   -0.022  -94.6            11.3             35.2             4.8
C10   1.211   -1.618  0.000   0.015   -0.100  0.083   -85.5            65.3             -46.4            5.8
C11   1.889   -1.414  -1.151  -0.105  0.024   0.061   155.7            -54.2            -70.7            11.0
C12   1.575   -0.954  -2.399  0.119   -0.067  -0.035  -209.2           73.7             83.5             16.4
N13   2.288   -0.785  -3.483  -0.006  0.011   0.083   73.4             23.4             -217.3           9.1
O14   1.840   -0.192  -4.660  0.039   0.096   -0.098  -7.8             -25.6            109.9            6.8
O15   3.392   -1.295  -3.652  -0.038  -0.056  -0.155  9.2              -9.9             44.7             3.4
C16   0.065   -0.286  -2.487  -0.092  0.122   -0.071  122.0            -79.7            26.5             11.4
C17   -0.703  -0.445  -1.427  -0.075  0.050   -0.152  154.6            -66.5            97.6             14.9
H18   -0.028  -3.071  2.017   0.050   -0.134  0.132   -47.8            52.3             -11.9            5.5
H19   -1.445  -2.271  2.810   -0.013  -0.074  -0.087  -78.0            -5.1             97.5             3.5
H20   -2.524  -0.133  2.266   0.013   0.169   -0.005  -28.1            -8.2             59.7             1.0
H21   -2.785  -0.363  0.615   0.083   -0.038  0.078   -75.7            -22.3            -71.4            5.5
H22   -0.644  0.948   2.833   0.022   -0.013  -0.076  -6.7             -8.5             -7.0             -0.2
H23   0.638   3.166   2.820   0.124   0.082   0.088   -51.9            -18.8            -60.4            6.6
H24   -0.847  3.341   -0.141  0.058   0.057   -0.095  -7.0             -8.6             17.4             1.3
H25   1.589   -1.944  0.901   -0.024  -0.028  0.070   19.7             -16.6            33.6             -1.2
H26   2.964   -1.811  -1.195  -0.053  -0.032  0.016   -29.6            13.3             7.6              -0.6
H27   -0.309  0.009   -3.378  -0.091  -0.015  -0.048  -15.3            27.3             -63.2            -2.0
H28   -1.590  -0.060  -1.380  0.047   0.054   -0.071  -117.7           43.8             11.3             2.0

Sum of the work: 135.6 kcal/mol. Energy above the relaxed shape: 146.0 kcal/mol

# C=CC/C(O)=C/[SiH3]

atom  x (Å)   y (Å)   z (Å)   dx (Å)  dy (Å)  dz (Å)  Fx (kcal/mol/Å)  Fy (kcal/mol/Å)  Fz (kcal/mol/Å)  work (kcal/mol)
C1    -2.993  -0.388  -0.341  -0.033  -0.163  -0.082  117.2            71.5             -37.5            6.2
C2    -1.737  -0.080  -1.027  0.066   0.016   -0.122  -167.5           -108.2           66.2             10.4
C3    -0.885  0.951   -0.745  -0.031  -0.089  -0.040  -25.6            86.9             81.5             5.1
C4    0.397   0.767   -0.251  -0.091  0.124   -0.092  169.6            -219.0           116.8            26.7
O5    1.368   1.604   -0.324  0.018   -0.086  -0.052  -47.2            93.6             -65.3            2.8
C6    1.030   -0.873  0.345   0.236   -0.320  -0.025  -213.2           119.7            -52.8            43.6
Si7   2.550   -1.155  1.062   0.118   -0.097  0.025   54.1             10.9             -8.0             -2.6
H8    -3.663  -1.181  -0.241  -0.045  -0.121  0.205   -9.0             -37.3            -24.9            0.1
H9    -3.304  0.410   0.289   -0.027  -0.097  -0.183  -1.3             15.7             17.3             2.3
H10   -1.354  -0.712  -1.719  0.154   0.136   -0.091  16.9             -55.4            -46.8            0.3
H11   -1.340  1.576   0.041   -0.051  -0.209  0.075   -4.4             12.5             -8.6             1.5
H12   -0.721  1.492   -1.563  -0.050  -0.060  0.091   4.5              67.1             -84.0            5.9
H13   2.207   1.596   0.079   0.009   0.152   -0.033  22.6             -33.1            27.5             2.9
H14   -0.060  -1.250  0.656   -0.038  0.016   0.260   62.7             0.3              -15.6            3.2
H15   3.369   0.116   0.764   -0.017  0.043   -0.146  -1.1             -18.0            4.2              0.7
H16   2.534   -1.358  2.477   0.176   0.062   0.011   4.9              -5.9             21.8             -0.4
H17   2.981   -2.340  0.292   -0.013  -0.136  -0.006  16.6             -1.2             8.3              0.1

Sum of the work: 108.9 kcal/mol. Energy above the relaxed shape: 136.0 kcal/mol

# FC/C=C\C=N\Cl

atom  x (Å)   y (Å)   z (Å)   dx (Å)  dy (Å)  dz (Å)  Fx (kcal/mol/Å)  Fy (kcal/mol/Å)  Fz (kcal/mol/Å)  work (kcal/mol)
F1    0.212   0.945   1.669   0.000   0.000   0.000   -0.1             -0.1             -0.8             0.0
C2    0.155   1.740   0.540   0.000   0.000   0.000   -0.1             0.3              1.4              0.0
C3    0.000   0.968   -0.723  0.000   0.000   0.000   -0.1             -2.3             1.7              0.0
C4    -0.100  -0.353  -0.922  0.000   0.000   0.000   -0.4             1.1              -6.2             0.0
C5    -0.080  -1.403  0.088   0.000   0.000   0.000   0.0              -19.8            14.2             0.0
N6    -0.194  -2.605  -0.346  0.000   0.000   0.000   0.9              -24.3            28.7             0.0
Cl7   -0.155  -4.013  1.175   0.007   -0.234  0.254   -0.3             45.0             -37.4            10.0
H8    -0.685  2.426   0.663   0.000   0.000   0.000   0.1              -0.2             -0.3             0.0
H9    1.073   2.329   0.506   0.000   0.000   0.000   0.1              -0.1             -0.3             0.0
H10   -0.037  1.607   -1.598  0.000   0.000   0.000   0.0              -0.4             -0.2             0.0
H11   -0.210  -0.712  -1.937  0.000   0.000   0.000   0.0              0.6              -0.2             0.0
H12   0.026   -1.165  1.138   0.000   0.000   0.000   -0.1             0.2              -0.6             0.0

Sum of the work: 10.0 kcal/mol. Energy above the relaxed shape: 14.0 kcal/mol

# OB(O)[C@@H]1O[C@@H]1[C@H]1CO1

atom  x (Å)   y (Å)   z (Å)   dx (Å)  dy (Å)  dz (Å)  Fx (kcal/mol/Å)  Fy (kcal/mol/Å)  Fz (kcal/mol/Å)  work (kcal/mol)
O1    -2.579  -0.567  -1.407  0.014   0.046   0.003   -16.9            -71.8            103.2            1.6
B2    -1.514  -1.101  -0.717  0.001   -0.012  0.018   -12.9            18.3             -12.5            0.2
O3    -1.726  -1.828  0.410   0.021   -0.008  0.029   -109.9           47.3             -57.0            2.2
C4    -0.035  -0.803  -1.180  -0.010  0.024   0.002   24.7             -6.0             0.4              0.2
O5    0.946   -1.421  -0.275  -0.023  -0.030  0.002   2.5              34.6             -5.0             0.6
C6    0.900   0.054   -0.386  0.016   0.032   0.003   -49.7            -56.9            11.2             1.3
C7    0.447   0.774   0.810   0.022   0.014   -0.006  -31.8            -28.9            -5.4             0.5
C8    1.334   1.609   1.528   -0.027  -0.001  -0.020  47.4             25.5             42.4             1.1
O9    0.379   2.181   0.670   -0.025  0.002   0.019   -3.6             13.7             -15.2            0.1
H10   -2.391  -0.097  -2.134  -0.025  -0.031  0.028   26.7             56.8             -86.5            2.4
H11   -0.956  -2.122  0.722   -0.043  0.013   -0.016  109.5            -42.8            47.0             3.0
H12   0.297   -0.914  -2.229  0.044   0.030   -0.004  -11.1            1.1              11.5             0.3
H13   1.687   0.491   -0.881  -0.032  0.004   0.022   42.5             17.2             -26.2            0.9
H14   -0.414  0.330   1.294   0.015   -0.018  -0.046  0.3              0.1              4.9              0.1
H15   1.190   1.849   2.593   0.007   0.034   -0.002  -1.7             -8.0             -11.7            0.1
H16   2.396   1.681   1.226   0.006   0.013   0.012   -16.1            -0.2             -1.2             0.1

Sum of the work: 14.7 kcal/mol. Energy above the relaxed shape: 13.9 kcal/mol

# CC(=O)[C@@](N)(C#N)CCCl

atom  x (Å)   y (Å)   z (Å)   dx (Å)  dy (Å)  dz (Å)  Fx (kcal/mol/Å)  Fy (kcal/mol/Å)  Fz (kcal/mol/Å)  work (kcal/mol)
C1    0.895   -2.118  0.892   0.000   0.000   0.000   0.1              -0.4             -0.3             0.0
C2    -0.256  -1.544  0.122   0.000   0.000   0.000   -0.4             -3.8             -0.7             0.0
O3    -0.993  -2.208  -0.566  0.000   0.000   0.000   1.3              1.9              1.3              0.0
C4    -0.497  -0.008  0.174   0.000   0.000   0.000   -1.4             0.4              0.1              0.0
N5    -1.875  0.353   -0.116  0.000   0.000   0.000   -1.0             1.1              0.0              0.0
C6    -0.133  0.508   1.502   0.000   0.000   0.000   72.9             95.6             259.6            0.0
N7    0.222   0.968   2.761   0.059   0.077   0.209   -72.8            -95.1            -259.0           32.9
C8    0.425   0.605   -0.901  0.000   0.000   0.000   1.6              0.9              -0.7             0.0
C9    0.371   2.118   -0.902  0.000   0.000   0.000   0.3              0.5              -0.3             0.0
Cl10  1.384   2.751   -2.228  0.000   0.000   0.000   -0.2             -0.2             0.2              0.0
H11   1.086   -3.132  0.558   0.000   0.000   0.000   0.0              0.1              -0.1             0.0
H12   0.643   -2.122  1.953   0.000   0.000   0.000   -0.1             0.2              0.0              0.0
H13   1.788   -1.504  0.783   0.000   0.000   0.000   0.0              0.1              0.0              0.0
H14   -2.461  0.167   0.688   0.000   0.000   0.000   0.1              0.1              0.4              0.0
H15   -2.199  -0.267  -0.852  0.000   0.000   0.000   0.2              -0.7             -0.6             0.0
H16   1.453   0.273   -0.753  0.000   0.000   0.000   -0.3             0.0              0.0              0.0
H17   0.086   0.223   -1.865  0.000   0.000   0.000   -0.3             -0.3             0.0              0.0
H18   -0.639  2.475   -1.061  0.000   0.000   0.000   -0.2             -0.1             -0.1             0.0
H19   0.764   2.535   0.022   0.000   0.000   0.000   0.0              -0.2             0.2              0.0

Sum of the work: 32.9 kcal/mol. Energy above the relaxed shape: 42.9 kcal/mol